Tautomers (calculated, gas phase, 298.15 K, ±2 kJ/mol):

| tautomer A | tautomer B | ΔH (A to B) (kJ/mol) | ΔG (A to B) (kJ/mol) |
| --- | --- | --- | --- |
| C=C(O)Oc1cc(Br)ccn1 | CC(=O)Oc1cc(Br)ccn1 | -90 | -95 |
| C=C(O)Oc1cc(C#N)ccn1 | CC(=O)Oc1cc(C#N)ccn1 | -88 | -93 |
| C=C(O)Oc1cc(C(C)(C)C)ccn1 | CC(=O)Oc1cc(C(C)(C)C)ccn1 | -88 | -93 |
| C=C(O)Oc1cc(C=O)ccn1 | CC(=O)Oc1cc(C=O)ccn1 | -87 | -92 |